# Proton affinities (computed, gas phase, 298.15 K, from a machine-learned potential, ±2 kJ/mol)

## C=CCC(CCc1ccccc1)C(=O)O

ion formed: atom, proton affinity (kJ/mol)
C=CCC(CCc1ccccc1)C(O)=[OH+]: O, 851.9

## C=CCC(C[SiH3])C(=O)O

C=CCC(C[SiH3])C(O)=[OH+]: O, 837.3

## C=CCC(Oc1ccccc1)C(=O)O

C=CCC(Oc1ccccc1)C(O)=[OH+]: O, 838.0
C=CCC([OH+]c1ccccc1)C(=O)O: O, 826.0
C=CCC(Oc1ccccc1)C(=O)[OH2+]: O, 755.5

## C=CCCC(C(=O)O)c1ccc([N+](=O)[O-])cc1

C=CCCC(C(O)=[OH+])c1ccc([N+](=O)[O-])cc1: O, 817.4